Conformers (calculated, isolated molecules, atoms numbered as in the SMILES, hydrogens last, ±0.4 kJ/mol):

**CC(=O)CC[C@H](C)F**

conformer	shape	ΔE (kJ/mol)
1	C1-C2-C4-C5 -170°; C2-C4-C5-C6 71°; C4-C5-C6-C7 179°	0.0
2	C1-C2-C4-C5 175°; C2-C4-C5-C6 178°; C4-C5-C6-C7 178°	3.0
3	C1-C2-C4-C5 167°; C2-C4-C5-C6 -88°; C4-C5-C6-C7 56°	5.1
4	C1-C2-C4-C5 -174°; C2-C4-C5-C6 177°; C4-C5-C6-C7 61°	6.4

**CS(=O)(=O)/C=C(\CF)C1CC1**

conformer	shape	ΔE (kJ/mol)
1	C1-S2-C5-C6 -94°; C5-C6-C7-F8 146°; C5-C6-C9-C10 90°	0.0
2	C1-S2-C5-C6 -75°; C5-C6-C7-F8 122°; C5-C6-C9-C10 -12°	3.7

**CN(CCl)c1c(O/C=N/O)ccc(C#N)c1NN**

conformer	shape	ΔE (kJ/mol)
1	C1-N2-C3-Cl4 -82°; C1-N2-C5-C6 -89°; C5-C6-O7-C8 -118°; C6-O7-C8-N9 13°; C8-N9-O10-H25 180°	0.0
2	C1-N2-C3-Cl4 -81°; C1-N2-C5-C6 -97°; C5-C6-O7-C8 96°; C6-O7-C8-N9 -3°; C8-N9-O10-H25 -178°	0.9
3	C1-N2-C3-Cl4 -70°; C1-N2-C5-C6 46°; C5-C6-O7-C8 142°; C6-O7-C8-N9 151°; C8-N9-O10-H25 -180°	2.4
4	C1-N2-C3-Cl4 -82°; C1-N2-C5-C6 -85°; C5-C6-O7-C8 155°; C6-O7-C8-N9 148°; C8-N9-O10-H25 179°	2.7
5	C1-N2-C3-Cl4 -143°; C1-N2-C5-C6 -71°; C5-C6-O7-C8 -119°; C6-O7-C8-N9 13°; C8-N9-O10-H25 -179°	5.7

**CN(CCl)c1c(O/C=N\O)ccc(C#N)c1NN**

conformer	shape	ΔE (kJ/mol)
1	C1-N2-C3-Cl4 -73°; C1-N2-C5-C6 45°; C5-C6-O7-C8 134°; C6-O7-C8-N9 170°; C8-N9-O10-H25 180°	0.0
2	C1-N2-C3-Cl4 -82°; C1-N2-C5-C6 -86°; C5-C6-O7-C8 149°; C6-O7-C8-N9 171°; C8-N9-O10-H25 -180°	0.7
3	C1-N2-C3-Cl4 -85°; C1-N2-C5-C6 -84°; C5-C6-O7-C8 148°; C6-O7-C8-N9 172°; C8-N9-O10-H25 -179°	7.3
4	C1-N2-C3-Cl4 83°; C1-N2-C5-C6 83°; C5-C6-O7-C8 -155°; C6-O7-C8-N9 58°; C8-N9-O10-H25 -180°	8.1